Enthalpies of isomers, calculated (isolated molecules, 298.15 K)

C7H11FO (±0.008 eV):

{"isomer": "F[C@H]1CCC[C@@H]2OC[C@H]12", "delta_h_relative_to_the_lowest_isomer_listed_ev": 0.000}
{"isomer": "F[C@H]1CCC[C@H]2OC[C@@H]12", "delta_h_relative_to_the_lowest_isomer_listed_ev": 0.068}
{"isomer": "F[C@H]1CCC[C@H]2OC[C@H]12", "delta_h_relative_to_the_lowest_isomer_listed_ev": 0.422}
{"isomer": "F[C@H]1CCC[C@@H]2OC[C@@H]12", "delta_h_relative_to_the_lowest_isomer_listed_ev": 0.446}

C10H14NO5P (±0.03 eV):

{"isomer": "O=C(COP(=O)(O)O)NCCc1ccccc1", "delta_h_relative_to_the_lowest_isomer_listed_ev": 0.000}
{"isomer": "COP(=O)(OC)Oc1ccc(NC(C)=O)cc1", "delta_h_relative_to_the_lowest_isomer_listed_ev": 1.176}

C2H6ClNSi (±0.007 eV):

{"isomer": "[SiH3]C/N=C\\Cl", "delta_h_relative_to_the_lowest_isomer_listed_ev": 0.000}
{"isomer": "[SiH3]C/N=C/Cl", "delta_h_relative_to_the_lowest_isomer_listed_ev": 0.140}

C19H24N2OS (±0.014 eV):

{"isomer": "CCOc1cc(C(C)(C)C)c(/N=C/c2ccccc2)nc1SC", "delta_h_relative_to_the_lowest_isomer_listed_ev": 0.000}
{"isomer": "CCOc1cc(C(C)(C)C)c(/N=C\\c2ccccc2)nc1SC", "delta_h_relative_to_the_lowest_isomer_listed_ev": 0.244}

C15H24N4OS (±0.04 eV):

{"isomer": "CS[C@H]1C[C@H](CCc2c3c(cn2C(N)=O)CCNC3)[C@H]1N", "delta_h_relative_to_the_lowest_isomer_listed_ev": 0.000}
{"isomer": "CC(=O)NCN(c1cccnc1)[C@H]1CCSC[C@@H]1N(C)C", "delta_h_relative_to_the_lowest_isomer_listed_ev": 0.108}
{"isomer": "C[C@]1(/C=C/[C@@H]2CC[C@H](COc3nc[nH]n3)C2)CNCSC1", "delta_h_relative_to_the_lowest_isomer_listed_ev": 0.789}
{"isomer": "CSc1cnnc(CN[C@H]2CC[C@@H]3CCC[C@H]3CCO2)n1", "delta_h_relative_to_the_lowest_isomer_listed_ev": 1.062}
{"isomer": "ON[C@H]1[C@H]2CCC[C@@H]2CCCS[C@H]1CNc1ccncn1", "delta_h_relative_to_the_lowest_isomer_listed_ev": 1.180}
{"isomer": "N#C[C@H]1CCN[C@H]2CO[C@@H](S[C@]34CC[C@H]3[C@@H](NN)C4)C[C@@H]12", "delta_h_relative_to_the_lowest_isomer_listed_ev": 2.840}

C12H22O2S (±0.011 eV):

{"isomer": "CCO[C@H]1[C@H](O)CCC[C@H]2CCC[C@]21S", "delta_h_relative_to_the_lowest_isomer_listed_ev": 0.000}
{"isomer": "CCO[C@H]1[C@H](O)CCC[C@@H]2CCC[C@@]21S", "delta_h_relative_to_the_lowest_isomer_listed_ev": 0.004}
{"isomer": "CCO[C@H]1[C@@H](O)CCC[C@H]2CCC[C@]21S", "delta_h_relative_to_the_lowest_isomer_listed_ev": 0.005}
{"isomer": "CCO[C@H]1[C@H](O)CCC[C@@H]2CCC[C@]21S", "delta_h_relative_to_the_lowest_isomer_listed_ev": 0.045}

C9H12N4 (±0.01 eV):

{"isomer": "c1ncc2c(n1)[C@H]1NCCC[C@H]1N2", "delta_h_relative_to_the_lowest_isomer_listed_ev": 0.000}
{"isomer": "c1ncc2c(n1)[C@H]1NCCC[C@@H]1N2", "delta_h_relative_to_the_lowest_isomer_listed_ev": 0.218}

C11H18O (±0.02 eV):

{"isomer": "C=C[C@H]1CCC(=O)[C@@H](C(C)C)C1", "delta_h_relative_to_the_lowest_isomer_listed_ev": 0.000}
{"isomer": "C=CCC(=O)/C=C/CC(C)(C)C", "delta_h_relative_to_the_lowest_isomer_listed_ev": 0.645}
{"isomer": "CC(=O)[C@H]1C[C@@H]1/C=C/C(C)(C)C", "delta_h_relative_to_the_lowest_isomer_listed_ev": 0.740}
{"isomer": "C=C[C@H](C=O)C[C@@H](C=C)C(C)C", "delta_h_relative_to_the_lowest_isomer_listed_ev": 1.115}
{"isomer": "C#C[C@H]1[C@@H](CCO)CCC[C@H]1C", "delta_h_relative_to_the_lowest_isomer_listed_ev": 1.168}